Conformers (computed, gas phase, atoms numbered as in the SMILES, hydrogens last, machine-learned potential, ±0.004 eV)

C#CC[C@@H]1C(=O)NC(=O)[C@H]1N(C)C:

| conformer | shape | relative energy (eV) |
| --- | --- | --- |
| 1 | C2-C3-C4-C5 63°; C8-C10-N11-C12 -80° | 0.000 |
| 2 | C2-C3-C4-C5 180°; C8-C10-N11-C12 48° | 0.058 |
| 3 | C2-C3-C4-C5 64°; C8-C10-N11-C12 -62° | 0.076 |
| 4 | C2-C3-C4-C5 66°; C8-C10-N11-C12 -174° | 0.081 |
| 5 | C2-C3-C4-C5 -75°; C8-C10-N11-C12 -78° | 0.126 |

NC(=O)c1cccc(C(=O)NCF)c1:

| conformer | shape | relative energy (eV) |
| --- | --- | --- |
| 1 | H15-N1-C2-O3 -8°; N1-C2-C4-C5 -162°; C7-C8-C9-O10 156°; C8-C9-N11-C12 173°; C9-N11-C12-F13 -95° | 0.000 |
| 2 | H15-N1-C2-O3 -8°; N1-C2-C4-C5 -161°; C7-C8-C9-O10 139°; C8-C9-N11-C12 -11°; C9-N11-C12-F13 98° | 0.085 |
| 3 | H15-N1-C2-O3 163°; N1-C2-C4-C5 163°; C7-C8-C9-O10 -37°; C8-C9-N11-C12 -9°; C9-N11-C12-F13 96° | 0.092 |
| 4 | H15-N1-C2-O3 160°; N1-C2-C4-C5 -21°; C7-C8-C9-O10 41°; C8-C9-N11-C12 35°; C9-N11-C12-F13 72° | 0.125 |
| 5 | H15-N1-C2-O3 -9°; N1-C2-C4-C5 22°; C7-C8-C9-O10 -36°; C8-C9-N11-C12 -6°; C9-N11-C12-F13 96° | 0.130 |

COc1ccc(CSc2ccccc2)cc1:

| conformer | shape | relative energy (eV) |
| --- | --- | --- |
| 1 | C1-O2-C3-C4 180°; C5-C6-C7-S8 -75°; C6-C7-S8-C9 -57°; C7-S8-C9-C10 -86° | 0.000 |
| 2 | C1-O2-C3-C4 2°; C5-C6-C7-S8 -101°; C6-C7-S8-C9 58°; C7-S8-C9-C10 82° | 0.001 |
| 3 | C1-O2-C3-C4 179°; C5-C6-C7-S8 99°; C6-C7-S8-C9 -58°; C7-S8-C9-C10 96° | 0.010 |
| 4 | C1-O2-C3-C4 2°; C5-C6-C7-S8 81°; C6-C7-S8-C9 61°; C7-S8-C9-C10 82° | 0.011 |

N#Cc1ccc([C@@H]2CC[C@H](N)C2)cc1:

| conformer | shape | relative energy (eV) |
| --- | --- | --- |
| 1 | C5-C6-C7-C8 63°; C9-C10-N11-H23 -179° | 0.000 |
| 2 | C5-C6-C7-C8 -126°; C9-C10-N11-H23 -177° | 0.076 |
| 3 | C5-C6-C7-C8 57°; C9-C10-N11-H23 -64° | 0.080 |
| 4 | C5-C6-C7-C8 130°; C9-C10-N11-H23 178° | 0.105 |
| 5 | C5-C6-C7-C8 64°; C9-C10-N11-H23 -58° | 0.121 |

CC(C)[C@@H]1C[C@@H](C(F)(F)F)[C@@H]1C#N:

| conformer | shape | relative energy (eV) |
| --- | --- | --- |
| 1 | C1-C2-C4-C5 173°; C5-C6-C7-F8 169° | 0.000 |
| 2 | C1-C2-C4-C5 -60°; C5-C6-C7-F8 51° | 0.057 |
| 3 | C1-C2-C4-C5 -78°; C5-C6-C7-F8 51° | 0.060 |
| 4 | C1-C2-C4-C5 52°; C5-C6-C7-F8 -68° | 0.092 |
| 5 | C1-C2-C4-C5 -88°; C5-C6-C7-F8 171° | 0.136 |

c1ccc2nc(CNC[C@@H]3CCCOC3)cnc2c1:

| conformer | shape | relative energy (eV) |
| --- | --- | --- |
| 1 | N5-C6-C7-N8 31°; C6-C7-N8-C9 67°; C7-N8-C9-C10 -180°; N8-C9-C10-C11 -170°; C9 on C10 equatorial | 0.000 |
| 2 | N5-C6-C7-N8 30°; C6-C7-N8-C9 69°; C7-N8-C9-C10 -177°; N8-C9-C10-C11 64°; C9 on C10 equatorial | 0.016 |
| 3 | N5-C6-C7-N8 131°; C6-C7-N8-C9 -75°; C7-N8-C9-C10 170°; N8-C9-C10-C11 61°; C9 on C10 equatorial | 0.019 |
| 4 | N5-C6-C7-N8 -103°; C6-C7-N8-C9 178°; C7-N8-C9-C10 178°; N8-C9-C10-C11 61°; C9 on C10 equatorial | 0.036 |
| 5 | N5-C6-C7-N8 4°; C6-C7-N8-C9 114°; C7-N8-C9-C10 -77°; N8-C9-C10-C11 66°; C9 on C10 equatorial; hydrogen bond N8-H···N5 2.22 Å | 0.123 |